**Conformers, calculated (gas phase, atoms numbered as in the SMILES, hydrogens last, ±0.1 kcal/mol)**

COC[C@@H]1O[C@H]1c1ccco1

conformer: shape | relative energy (kcal/mol)
1: C1-O2-C3-C4 -91°; O2-C3-C4-O5 47°; O5-C6-C7-C8 -129° | 0.00
2: C1-O2-C3-C4 69°; O2-C3-C4-O5 -89°; O5-C6-C7-C8 9° | 0.25
3: C1-O2-C3-C4 177°; O2-C3-C4-O5 166°; O5-C6-C7-C8 8° | 0.75
4: C1-O2-C3-C4 178°; O2-C3-C4-O5 -86°; O5-C6-C7-C8 7° | 0.76
5: C1-O2-C3-C4 -70°; O2-C3-C4-O5 170°; O5-C6-C7-C8 12° | 0.79

COc1ccc([C@@H]2O[C@H]2B(O)O)cc1

1: C1-O2-C3-C4 180°; C5-C6-C7-O8 24°; O8-C9-B10-O11 7°; C9-B10-O11-H22 -5°; C9-B10-O12-H23 -179°; hydrogen bond O11-H···O8 2.25 Å | 0.00
2: C1-O2-C3-C4 -179°; C5-C6-C7-O8 -161°; O8-C9-B10-O11 8°; C9-B10-O11-H22 -5°; C9-B10-O12-H23 -179°; hydrogen bond O11-H···O8 2.25 Å | 0.06
3: C1-O2-C3-C4 -179°; C5-C6-C7-O8 -59°; O8-C9-B10-O11 -174°; C9-B10-O11-H22 -179°; C9-B10-O12-H23 -5°; hydrogen bond O12-H···O8 2.24 Å | 2.13
4: C1-O2-C3-C4 1°; C5-C6-C7-O8 20°; O8-C9-B10-O11 6°; C9-B10-O11-H22 -5°; C9-B10-O12-H23 1°; hydrogen bond O11-H···O8 2.24 Å | 2.23

COc1ccc([C@@H]2O[C@H]2C#N)cc1

1: C1-O2-C3-C4 0°; C5-C6-C7-O8 -159° | 0.00
2: C1-O2-C3-C4 1°; C5-C6-C7-O8 18° | 0.05

COc1ccc([C@@H]2O[C@@H]2CC(C)=O)cc1

1: C1-O2-C3-C4 -2°; C5-C6-C7-O8 -16°; O8-C9-C10-C11 -151°; C9-C10-C11-C12 168° | 0.00
2: C1-O2-C3-C4 0°; C5-C6-C7-O8 -15°; O8-C9-C10-C11 -154°; C9-C10-C11-C12 172° | 0.01
3: C1-O2-C3-C4 179°; C5-C6-C7-O8 167°; O8-C9-C10-C11 -143°; C9-C10-C11-C12 151° | 0.01
4: C1-O2-C3-C4 0°; C5-C6-C7-O8 168°; O8-C9-C10-C11 -142°; C9-C10-C11-C12 150° | 0.03
5: C1-O2-C3-C4 0°; C5-C6-C7-O8 166°; O8-C9-C10-C11 -151°; C9-C10-C11-C12 169° | 0.05

COc1ccc([C@@H]2O[C@H]2N)cc1

1: C1-O2-C3-C4 179°; C5-C6-C7-O8 -162°; O8-C9-N10-H20 40° | 0.00
2: C1-O2-C3-C4 179°; C5-C6-C7-O8 21°; O8-C9-N10-H20 39° | 0.00

COc1ccc([C@@H]2O[C@H]2O)cc1

1: C1-O2-C3-C4 1°; C5-C6-C7-O8 -159°; O8-C9-O10-H20 -84° | 0.00
2: C1-O2-C3-C4 179°; C5-C6-C7-O8 -162°; O8-C9-O10-H20 -83° | 0.01